Heats of reaction, computed (gas phase, 298.15 K, ±0.5 kcal/mol):

| reaction | type | reaction enthalpy (kcal/mol) |
| --- | --- | --- |
| CC(O)(O)C=O + [H][H] = CC(O)(O)CO | reverse of the loss of hydrogen from the alcohol | -22.2 |
| CC(O)(O)C(O)Cl + Cl = CC(O)(O)CO + ClCl | reverse of the chlorination of a saturated carbon | 32.2 |
| C=C(O)F + O = CC(O)(O)F | reverse of the loss of water | -27.0 |
| OC(O)(F)CCl + Cl = CC(O)(O)F + ClCl | reverse of the chlorination of a saturated carbon | 26.0 |